Tautomers, calculated (gas phase, 298.15 K, ±2 kJ/mol):

| tautomer A | tautomer B | ΔH (A to B) (kJ/mol) | ΔG (A to B) (kJ/mol) |
| --- | --- | --- | --- |
| C#CC1CCN(C(C)(C)C)C(=O)C1 | C#CC1C=C(O)N(C(C)(C)C)CC1 | 101 | 102 |
| C#CC1CCN(C(C)=O)C(=O)C1 | C#CC1C=C(O)N(C(C)=O)CC1 | 63 | 64 |
| C#CC1CCN(C(C)=O)C(=O)C1 | C#CC1CCN(C(=C)O)C(=O)C1 | 70 | 72 |
| C#CC1CCN(C(C)=O)C(=O)C1 | C#CC1C=C(O)N(C(=C)O)CC1 | 171 | 170 |
| C#CC1CCN(C(C)C)C(=O)C1 | C#CC1C=C(O)N(C(C)C)CC1 | 99 | 99 |
| C#CC1CCN(C(F)(F)F)C(=O)C1 | C#CC1C=C(O)N(C(F)(F)F)CC1 | 83 | 82 |
| C#CC1CCN(C)C(=O)C1 | C#CC1C=C(O)N(C)CC1 | 98 | 100 |
| C#CC1CCN(C2CC2)C(=O)C1 | C#CC1C=C(O)N(C2CC2)CC1 | 93 | 93 |